Computed vibrations (gas phase, harmonic)

**O/N=C\c1ccc(N(CS)CC(F)F)cc1, C10H12F2N2OS**

Harmonic vibrations (cm^-1): 26, 42, 50, 60, 73, 99, 117, 168, 189, 232, 268, 276, 330, 344, 357, 389, 423, 437, 471, 509, 518, 546, 587, 595, 646, 668, 685, 740, 785, 814, 824, 840, 862, 901, 916, 943, 966, 982, 990, 1028, 1059, 1108, 1120, 1153, 1164, 1206, 1215, 1241, 1254, 1288, 1321, 1336, 1346, 1358, 1366, 1399, 1405, 1428, 1448, 1462, 1492, 1509, 1558, 1606, 1658, 1693, 2704, 3062, 3099, 3102, 3126, 3158, 3162, 3176, 3207, 3208, 3261, 3844
Zero-point energy: 134.4 kcal/mol
Entropy at 298.15 K (vibrations below 60 cm^-1 counted as 60): 534.6 J/(mol K)
Rotational constants (GHz): 0.786, 0.219, 0.180

**C=C[C@@H](COC)C[C@@H](C=C)C(C)C, C12H22O**

Harmonic vibrations (cm^-1): 20, 58, 61, 65, 69, 78, 95, 141, 175, 218, 230, 238, 247, 253, 288, 312, 315, 374, 390, 405, 445, 470, 534, 594, 671, 696, 830, 853, 880, 927, 933, 940, 943, 971, 974, 996, 1008, 1022, 1026, 1033, 1076, 1094, 1130, 1142, 1174, 1180, 1186, 1204, 1214, 1236, 1252, 1265, 1297, 1310, 1322, 1322, 1332, 1351, 1374, 1379, 1396, 1408, 1420, 1423, 1463, 1464, 1480, 1492, 1494, 1499, 1507, 1511, 1514, 1516, 1526, 1687, 1692, 2958, 2993, 3007, 3020, 3024, 3027, 3031, 3035, 3047, 3055, 3092, 3104, 3106, 3108, 3113, 3122, 3132, 3139, 3141, 3141, 3229, 3232
Zero-point energy: 198.7 kcal/mol
Entropy at 298.15 K (vibrations below 60 cm^-1 counted as 60): 544.4 J/(mol K)
Rotational constants (GHz): 0.847, 0.471, 0.403

**C=C[C@@H](COC)C[C@H](C=C)C(C)C, C12H22O**

Harmonic vibrations (cm^-1): 34, 42, 56, 69, 86, 98, 114, 143, 183, 200, 228, 232, 258, 273, 290, 308, 356, 359, 388, 412, 440, 459, 518, 636, 679, 723, 820, 863, 881, 930, 931, 933, 934, 950, 974, 977, 995, 1026, 1027, 1042, 1080, 1092, 1136, 1153, 1170, 1174, 1193, 1198, 1205, 1226, 1250, 1274, 1284, 1296, 1317, 1322, 1334, 1355, 1369, 1374, 1389, 1406, 1415, 1422, 1460, 1464, 1480, 1486, 1494, 1499, 1500, 1510, 1512, 1522, 1531, 1690, 1691, 2983, 2992, 2999, 3013, 3022, 3027, 3028, 3031, 3044, 3046, 3096, 3102, 3106, 3116, 3126, 3128, 3136, 3136, 3138, 3154, 3227, 3230
Zero-point energy: 198.7 kcal/mol
Entropy at 298.15 K (vibrations below 60 cm^-1 counted as 60): 537.6 J/(mol K)
Rotational constants (GHz): 0.886, 0.469, 0.432

**O=C(Cc1ccc(Cl)cc1)/N=C/C(F)(F)F, C10H7ClF3NO**

Harmonic vibrations (cm^-1): 16, 18, 26, 57, 75, 98, 121, 159, 221, 251, 323, 341, 373, 377, 397, 415, 464, 508, 542, 552, 612, 642, 655, 693, 719, 767, 827, 846, 855, 870, 908, 947, 969, 981, 986, 1037, 1110, 1121, 1135, 1194, 1199, 1215, 1221, 1257, 1303, 1315, 1340, 1343, 1397, 1440, 1477, 1531, 1621, 1646, 1750, 1786, 3076, 3098, 3139, 3181, 3183, 3213, 3215
Zero-point energy: 97.4 kcal/mol
Entropy at 298.15 K (vibrations below 60 cm^-1 counted as 60): 516.3 J/(mol K)
Rotational constants (GHz): 0.627, 0.279, 0.218

**O=C(Cc1ccc(Cl)cc1)/N=C\C(F)(F)F, C10H7ClF3NO**

Harmonic vibrations (cm^-1): 6, 32, 51, 56, 76, 129, 135, 190, 242, 254, 326, 339, 364, 405, 416, 432, 463, 515, 540, 547, 592, 643, 679, 701, 736, 755, 776, 838, 844, 865, 867, 933, 954, 968, 984, 1037, 1119, 1122, 1153, 1198, 1200, 1211, 1228, 1230, 1310, 1315, 1322, 1340, 1415, 1440, 1465, 1533, 1622, 1648, 1769, 1782, 3055, 3127, 3140, 3181, 3185, 3212, 3214
Zero-point energy: 97.5 kcal/mol
Entropy at 298.15 K (vibrations below 60 cm^-1 counted as 60): 508.1 J/(mol K)
Rotational constants (GHz): 0.777, 0.321, 0.265

**C(=N/C1CC1)/[C@@H]1CCc2ncncc2NC1, C12H16N4**

Harmonic vibrations (cm^-1): 26, 41, 75, 97, 124, 152, 213, 238, 249, 298, 320, 335, 371, 404, 450, 465, 536, 557, 584, 609, 626, 646, 733, 751, 775, 794, 835, 837, 857, 874, 887, 924, 929, 954, 968, 970, 985, 1034, 1051, 1073, 1075, 1095, 1100, 1126, 1141, 1168, 1180, 1193, 1205, 1206, 1225, 1233, 1259, 1274, 1308, 1323, 1325, 1348, 1381, 1386, 1398, 1410, 1430, 1434, 1461, 1475, 1481, 1491, 1502, 1504, 1520, 1611, 1628, 1694, 2982, 3021, 3028, 3049, 3076, 3089, 3091, 3117, 3140, 3142, 3153, 3158, 3196, 3246, 3258, 3557
Zero-point energy: 170.9 kcal/mol
Entropy at 298.15 K (vibrations below 60 cm^-1 counted as 60): 486.9 J/(mol K)
Rotational constants (GHz): 1.558, 0.239, 0.219